Enthalpies of isomers of C18H38FN3Si (computed, gas phase, 298.15 K, machine-learned potential, ±0.3 kcal/mol)

isomer: ΔH relative to the lowest isomer listed (kcal/mol)
- C[C@H]1NCN(C[C@H]2CCC[C@H](CN)[C@H]2[Si](C)(C)C)CCC[C@H]1F: 4.4
- C[C@H]1NCN(C[C@H]2CCC[C@H](CN)[C@@H]2[Si](C)(C)C)CCC[C@H]1F: 3.4
- C[C@H]1NCN(C[C@@H]2CCC[C@H](CN)[C@H]2[Si](C)(C)C)CCC[C@H]1F: 3.4
- C[C@H]1NCN(C[C@H]2CCC[C@H](CN)[C@@H]2[Si](C)(C)C)CCC[C@@H]1F: 0.0